Isomers of C7H8F3NO3 (computed, isolated molecules, 298.15 K, machine-learned potential, ±3 kJ/mol)

isomer: relative enthalpy (kJ/mol)
CC(=O)CC[C@](O)(C#N)OC(F)(F)F: 0
N[C@](O)(COC(F)(F)F)c1ccco1: 31